**Calculated geometry and vibrations (gas phase, Å, at the energy minimum)**

**c1ncc2snnc2n1, C4H2N4S**

11
C4H2N4S
C 0.48 -0.55 -0.59
N -0.46 0.32 1.78
C -0.34 0.58 -0.56
N 0.45 -0.13 -2.77
S -0.54 1.15 -2.15
H 0.59 -1.30 2.53
H -1.43 1.86 0.83
C 0.34 -0.77 1.62
C -0.80 0.99 0.70
N 0.89 -0.90 -1.87
N 0.83 -1.24 0.49

Frequencies (harmonic, cm-1): 190, 208, 376, 424, 476, 518, 539, 584, 627, 749, 802, 805, 912, 936, 1001, 1092, 1156, 1198, 1284, 1335, 1374, 1422, 1461, 1561, 1600, 3189, 3209
Zero-point energy: 1.799 eV
Entropy at 298.15 K (vibrations below 60 cm^-1 counted as 60): 333.2 J/(mol K)
Rotational constants (GHz): 3.408, 1.391, 0.988

**C=CC/C=C/S[C@H](C=C)c1ccc(C)cc1, C15H18S**

34
C15H18S
H 3.69 -0.08 -0.83
C -0.10 -1.53 0.07
C -3.22 -2.12 -0.49
C -1.04 -0.81 -0.68
H 2.74 2.82 2.80
H -0.46 3.39 1.48
H -0.43 -2.11 0.92
C 1.24 -1.46 -0.26
S -2.75 -0.33 1.45
C -2.69 -3.23 -1.01
C 2.61 2.48 1.78
C 1.39 2.34 1.25
C 1.70 -0.69 -1.33
C 0.11 2.61 1.99
C -0.60 -0.05 -1.75
C -0.71 1.35 2.05
H -3.29 -4.12 -1.12
H 3.61 -1.58 -1.74
C -1.88 1.19 1.42
C 0.75 0.01 -2.07
H -1.66 -3.27 -1.34
C 3.16 -0.59 -1.63
H -4.26 -2.12 -0.17
H 3.34 -0.04 -2.55
H -3.01 -0.06 -0.90
H -2.31 2.00 0.84
H 1.96 -2.02 0.34
H 1.28 1.98 0.23
H -0.29 0.51 2.60
H -1.32 0.52 -2.33
H 1.08 0.62 -2.91
C -2.50 -0.82 -0.31
H 3.50 2.26 1.20
H 0.34 2.96 3.00

Frequencies (harmonic, cm-1): 26, 28, 40, 44, 70, 78, 88, 102, 108, 150, 176, 200, 241, 300, 312, 346, 354, 379, 395, 413, 442, 478, 526, 566, 616, 648, 661, 729, 772, 785, 812, 825, 829, 854, 857, 915, 934, 949, 956, 959, 977, 978, 989, 1008, 1023, 1024, 1040, 1064, 1067, 1091, 1129, 1135, 1190, 1201, 1222, 1226, 1242, 1279, 1302, 1311, 1321, 1327, 1330, 1336, 1370, 1416, 1443, 1450, 1455, 1481, 1494, 1503, 1553, 1623, 1663, 1664, 1684, 1692, 3031, 3032, 3036, 3080, 3100, 3126, 3137, 3137, 3146, 3148, 3158, 3159, 3163, 3168, 3180, 3190, 3232, 3245
Zero-point energy: 7.732 eV
Entropy at 298.15 K (vibrations below 60 cm^-1 counted as 60): 569.2 J/(mol K)
Rotational constants (GHz): 0.568, 0.407, 0.267

**CCc1cc(OC)cnn1, C7H10N2O**

20
C7H10N2O
H 2.03 0.48 -1.86
H 3.21 -0.19 -0.73
H 0.73 -1.67 -1.74
C 0.71 -0.81 0.20
C -1.04 0.49 1.13
N 1.28 -0.99 1.39
C -0.46 -0.07 0.01
H 3.03 -0.89 -2.35
H -3.11 0.52 -0.55
H -2.16 2.01 -0.75
N 0.71 -0.44 2.48
C 1.44 -1.41 -0.96
C -2.81 1.46 -0.08
H -0.82 0.68 3.26
O -2.17 1.22 1.16
C 2.49 -0.44 -1.51
H -3.70 2.04 0.15
H 1.93 -2.32 -0.62
H -0.87 0.04 -0.98
C -0.40 0.27 2.36

Frequencies (harmonic, cm-1): 25, 105, 124, 197, 207, 246, 265, 306, 374, 454, 473, 551, 577, 656, 742, 770, 793, 877, 925, 939, 997, 1030, 1074, 1086, 1091, 1114, 1183, 1195, 1219, 1244, 1294, 1340, 1370, 1410, 1434, 1450, 1488, 1492, 1505, 1507, 1514, 1518, 1600, 1636, 3031, 3040, 3054, 3103, 3105, 3123, 3131, 3170, 3197, 3210
Zero-point energy: 4.498 eV
Entropy at 298.15 K (vibrations below 60 cm^-1 counted as 60): 402.4 J/(mol K)
Rotational constants (GHz): 2.217, 0.952, 0.708

**CN(C)[C@]12CCO[C@H]1CC2, C8H15NO**

25
C8H15NO
H -0.06 0.21 -1.99
C 0.49 -2.10 -0.83
C 0.74 1.20 1.85
H -2.38 -1.13 0.56
H 0.91 2.27 1.80
H 0.22 -1.90 -1.88
N -0.35 -1.38 0.11
C -1.75 -1.65 -0.16
H 1.07 0.84 2.82
H -1.94 -2.72 -0.07
C 0.86 1.90 -1.03
H -1.11 0.01 2.11
H -2.06 -1.33 -1.17
H 1.23 2.24 -1.99
C -0.24 0.85 -1.13
C -0.08 0.04 0.17
H 1.53 -1.82 -0.69
H 0.38 -3.17 -0.66
C -0.67 0.73 1.42
H 2.03 -0.36 0.90
H 0.53 2.76 -0.45
H -1.39 1.53 1.22
C 1.35 0.44 0.65
H -1.23 1.29 -1.22
O 1.94 1.24 -0.36

Frequencies (harmonic, cm-1): 68, 109, 187, 234, 249, 258, 277, 336, 355, 429, 459, 471, 575, 626, 661, 738, 820, 834, 894, 926, 951, 960, 980, 1003, 1028, 1071, 1080, 1107, 1128, 1158, 1171, 1178, 1201, 1222, 1225, 1248, 1253, 1266, 1280, 1292, 1311, 1344, 1366, 1392, 1443, 1467, 1471, 1485, 1490, 1491, 1504, 1512, 1528, 1530, 2950, 2960, 3006, 3063, 3064, 3075, 3077, 3079, 3113, 3118, 3122, 3125, 3125, 3129, 3143
Zero-point energy: 6.124 eV
Entropy at 298.15 K (vibrations below 60 cm^-1 counted as 60): 396.7 J/(mol K)
Rotational constants (GHz): 2.085, 1.193, 1.052